Calculated heats of reaction (isolated molecules, 298.15 K, ±3 kJ/mol)

{"reaction": "C=Cc1nc2ccc(Br)cc2[nH]1 + C (methane) → C=C (ethylene) + Cc1nc2ccc(Br)cc2[nH]1", "type": "exchange of groups with methane", "reaction_enthalpy_kj_per_mol": 26, "delta_g_kj_per_mol": 21}
{"reaction": "C=Cc1nc2ccc(Br)cc2[nH]1 + Cl (hydrogen chloride) → ClCCc1nc2ccc(Br)cc2[nH]1", "type": "addition of hydrogen chloride to the C=C bond", "reaction_enthalpy_kj_per_mol": -57, "delta_g_kj_per_mol": -11}
{"reaction": "C=Cc1nc2ccc(C(C)(C)C)cc2[nH]1 + ClCl (chlorine) → C=Cc1nc2ccc(C(C)(C)C)c(Cl)c2[nH]1 + Cl (hydrogen chloride)", "type": "chlorination of the aromatic ring", "reaction_enthalpy_kj_per_mol": -112, "delta_g_kj_per_mol": -108}
{"reaction": "C=Cc1nc2ccc(C(C)(C)C)cc2[nH]1 + Cl (hydrogen chloride) → CC(Cl)c1nc2ccc(C(C)(C)C)cc2[nH]1", "type": "addition of hydrogen chloride to the C=C bond", "reaction_enthalpy_kj_per_mol": -60, "delta_g_kj_per_mol": -13}
{"reaction": "C=Cc1nc2ccc(C)cc2[nH]1 + ClCl (chlorine) → C=Cc1nc2ccc(CCl)cc2[nH]1 + Cl (hydrogen chloride)", "type": "chlorination of a saturated carbon", "reaction_enthalpy_kj_per_mol": -115, "delta_g_kj_per_mol": -111}
{"reaction": "C=Cc1nc2ccc(C)cc2[nH]1 + O (water) → Cc1ccc2nc(CCO)[nH]c2c1", "type": "addition of water to the C=C bond", "reaction_enthalpy_kj_per_mol": -43, "delta_g_kj_per_mol": 7}
{"reaction": "C=Cc1nc2ccc(C3CC3)cc2[nH]1 + [H][H] (hydrogen) → C=Cc1nc2ccc(C(C)C)cc2[nH]1", "type": "opening of the three-membered ring with hydrogen", "reaction_enthalpy_kj_per_mol": -153, "delta_g_kj_per_mol": -121}
{"reaction": "C=Cc1nc2ccc(C3CC3)cc2[nH]1 + [H][H] (hydrogen) → CCc1nc2ccc(C3CC3)cc2[nH]1", "type": "hydrogenation of the C=C bond", "reaction_enthalpy_kj_per_mol": -118, "delta_g_kj_per_mol": -82}
{"reaction": "C=Cc1nc2ccc(CC)cc2[nH]1 + O[N+](=O)[O-] (nitric acid) → C=Cc1nc2c([N+](=O)[O-])cc(CC)cc2[nH]1 + O (water)", "type": "nitration of the aromatic ring with nitric acid", "reaction_enthalpy_kj_per_mol": -110, "delta_g_kj_per_mol": -104}
{"reaction": "C=Cc1nc2ccc(CC)cc2[nH]1 + ClCl (chlorine) → C=Cc1nc2c(Cl)cc(CC)cc2[nH]1 + Cl (hydrogen chloride)", "type": "chlorination of the aromatic ring", "reaction_enthalpy_kj_per_mol": -119, "delta_g_kj_per_mol": -117}
{"reaction": "C=Cc1nc2ccc(CN)cc2[nH]1 + ClCl (chlorine) → C=Cc1nc2c(Cl)cc(CN)cc2[nH]1 + Cl (hydrogen chloride)", "type": "chlorination of the aromatic ring", "reaction_enthalpy_kj_per_mol": -119, "delta_g_kj_per_mol": -117}
{"reaction": "C=Cc1nc2ccc(CN)cc2[nH]1 + BrBr (bromine) → NCc1ccc2nc(C(Br)CBr)[nH]c2c1", "type": "addition of bromine to the C=C bond", "reaction_enthalpy_kj_per_mol": -106, "delta_g_kj_per_mol": -56}